## Bond dissociation enthalpies, calculated (gas phase, 298.15 K, ±0.02 eV)

### C#CC1CCN(O)CC1

bond  radicals formed          bond dissociation enthalpy (eV)
C-H   [C]#CC1CCN(O)CC1 + [H]   5.778
C-C   [C]#C + ON1CC[CH]CC1     5.399
C-H   C#CC1[CH]CN(O)CC1 + [H]  4.391
C-H   C#CC1C[CH]N(O)CC1 + [H]  4.128
C-H   C#C[C]1CCN(O)CC1 + [H]   3.803
O-H   C#CC1CCN([O])CC1 + [H]   3.251
N-O   C#CC1CC[N]CC1 + [OH]     2.757

### C=C(C=Cc1ccncc1)c1ccncc1

bond  radicals formed                    bond dissociation enthalpy (eV)
C-C   [CH]=CC(=C)c1ccncc1 + [c]1ccncc1   5.079
C-H   C=C(C=Cc1ccncc1)c1[c]cncc1 + [H]   4.931
C-H   [CH]=C(C=Cc1ccncc1)c1ccncc1 + [H]  4.891
C-H   C=C(C=Cc1[c]cncc1)c1ccncc1 + [H]   4.875
C-C   C=[C]c1ccncc1 + [CH]=Cc1ccncc1     4.701
C-H   C=C(C=Cc1c[c]ncc1)c1ccncc1 + [H]   4.657
C-H   C=C(C=Cc1ccncc1)c1c[c]ncc1 + [H]   4.648
C-H   C=C(C=[C]c1ccncc1)c1ccncc1 + [H]   4.547
C-H   C=C([C]=Cc1ccncc1)c1ccncc1 + [H]   4.412
C-C   C=[C]C=Cc1ccncc1 + [c]1ccncc1      4.348

### NCNS(=O)(=O)CC(=O)O

bond  radicals formed                 bond dissociation enthalpy (eV)
O-H   NCNS(=O)(=O)CC([O])=O + [H]     4.762
C-O   NCNS(=O)(=O)C[C]=O + [OH]       4.698
N-H   NC[N]S(=O)(=O)CC(=O)O + [H]     4.478
N-H   [NH]CNS(=O)(=O)CC(=O)O + [H]    4.443
C-H   NCNS(=O)(=O)[CH]C(=O)O + [H]    4.266
C-C   [CH2]S(=O)(=O)NCN + O=[C]O      4.001
C-H   N[CH]NS(=O)(=O)CC(=O)O + [H]    3.923
C-N   [CH2]N + [NH]S(=O)(=O)CC(=O)O   3.785
C-N   [NH2] + [CH2]NS(=O)(=O)CC(=O)O  3.625
N-S   [NH]CN + O=C(O)C[S](=O)=O       3.322
C-S   NCN[S](=O)=O + [CH2]C(=O)O      2.874

### CP(C)(=O)CC(O)CBr

bond  radicals formed              bond dissociation enthalpy (eV)
O-H   CP(C)(=O)CC([O])CBr + [H]    4.813
C-H   [CH2]P(C)(=O)CC(O)CBr + [H]  4.472
C-H   CP(C)(=O)[CH]C(O)CBr + [H]   4.338
C-H   CP(C)(=O)CC(O)[CH]Br + [H]   4.335
C-O   CP(C)(=O)C[CH]CBr + [OH]     4.126
C-P   C[P](C)=O + [CH2]C(O)CBr     3.867
C-P   [CH3] + C[P](=O)CC(O)CBr     3.814
C-C   [CH2]P(C)(C)=O + O[CH]CBr    3.783
C-H   CP(C)(=O)C[C](O)CBr + [H]    3.725
C-C   CP(C)(=O)C[CH]O + [CH2]Br    3.705
C-Br  [CH2]C(O)CP(C)(C)=O + [Br]   3.160